# Tautomers, calculated (isolated molecules, 298.15 K, machine-learned potential, ±0.5 kcal/mol)

| tautomer A | tautomer B | ΔH (A to B) (kcal/mol) | ΔG (A to B) (kcal/mol) |
| --- | --- | --- | --- |
| C=C(O)C=C(O)NCOC(C)=O | CC(=O)CC(=O)NCOC(C)=O | -28.9 | -29.5 |
| C=C(O)OCN=C(O)C=C(C)O | CC(=O)CC(=O)NCOC(C)=O | -38.5 | -40.6 |
| C=C(O)C=C(O)NCOC(=C)O | CC(=O)CC(=O)NCOC(C)=O | -56.9 | -58.2 |
| C=C(O)OCNC(O)=CC(C)=O | CC(=O)CC(=O)NCOC(C)=O | -31.3 | -32.4 |
| CC(CCCO)=C(N)O | CC(CCCO)C(N)=O | -21.6 | -21.6 |
| CC(CCCO)C(=N)O | CC(CCCO)C(N)=O | -14.3 | -13.7 |
| C=CN1CCC(NC(C)=O)C=C1O | C=CN1CCC(NC(C)=O)CC1=O | -20.4 | -20.3 |
| C=CN1CCC(NC(=C)O)CC1=O | C=CN1CCC(NC(C)=O)CC1=O | -24.8 | -25.9 |
| C=CN1CCC(N=C(C)O)CC1=O | C=CN1CCC(NC(C)=O)CC1=O | -12.4 | -12.7 |
| C=CN1CCC(NC(=C)O)C=C1O | C=CN1CCC(NC(C)=O)CC1=O | -46.6 | -47.4 |
| CS(=O)(=O)OC=[N+]([O-])O | CS(=O)(=O)OC[N+](=O)[O-] | -15.3 | -15.1 |